Geometry (computed, isolated molecules, Å, at the energy minimum)

**O=S(=O)(N[C@@H]1CC[C@H]2CO[C@H]2N1)C1CCCC1, C11H20N2O3S**

Rotational constants (GHz): 1.086, 0.218, 0.209

37
C11H20N2O3S
H 2.539 3.669 2.926
H -0.072 1.180 1.778
H -3.489 -3.344 -0.524
C -0.584 -0.788 -0.396
O -3.182 -1.627 -1.709
H 1.141 1.373 3.032
H 2.704 0.833 1.399
H -0.928 0.129 -2.199
H -1.934 -1.536 -3.391
H -1.104 0.031 0.101
C -1.849 -1.692 -2.315
C 0.816 1.743 2.059
H -0.022 3.566 1.272
H 0.253 -3.340 -1.028
H -0.982 -4.231 -0.160
O 0.347 1.781 -0.959
C 1.978 1.570 1.060
H 0.074 3.558 3.037
H 1.430 -1.213 -0.669
C -3.198 -3.059 -1.537
H 2.012 4.883 1.762
C 0.582 3.252 2.124
O 2.603 0.793 -1.332
H -2.015 -2.053 0.564
H -1.449 -3.859 -2.672
H -3.860 -3.542 -2.256
C 1.992 3.820 1.993
N 0.851 -0.542 -0.177
S 1.439 0.961 -0.516
C -0.782 -3.294 -0.682
C -0.970 -2.113 0.263
N -0.875 -0.805 -1.819
H 2.318 3.382 -0.092
H -0.373 -2.228 1.166
H 3.693 2.929 0.902
C 2.607 2.972 0.876
C -1.709 -3.160 -1.881

**COC(=O)[C@@H]1C[C@@H](C(F)(F)F)CCC1=O, C9H11F3O3**

Rotational constants (GHz): 1.014, 0.379, 0.323

26
C9H11F3O3
O -2.260 -1.442 0.289
H 0.971 2.421 -0.836
C -0.778 1.670 0.173
C -2.737 -2.279 1.353
H -1.020 1.177 1.120
H -1.314 2.614 0.128
C -1.248 0.788 -0.958
H 1.232 0.128 -2.038
C -0.932 -1.444 0.126
H 1.080 2.478 0.917
H -0.889 -1.048 -1.947
C 2.956 0.732 -0.018
F 3.618 -0.430 0.008
H -2.475 -3.315 1.159
C 0.737 1.873 0.080
H -3.812 -2.148 1.362
C -0.535 -0.558 -1.040
C 1.463 0.529 0.063
H 1.291 0.004 1.006
F 3.408 1.466 1.007
H 1.477 -1.319 -1.058
C 0.980 -0.352 -1.090
H -2.299 -1.970 2.298
F 3.320 1.365 -1.143
O -2.064 1.133 -1.777
O -0.171 -2.074 0.814

**COC(=O)[C@@H]1C[C@H](C(F)(F)F)CCC1=O, C9H11F3O3**

Rotational constants (GHz): 1.164, 0.324, 0.280

26
C9H11F3O3
H -1.813 0.494 1.431
H -0.447 -0.413 3.299
H -1.015 -1.962 1.463
H -1.197 -0.613 -0.798
H 0.553 -0.030 -4.614
O 1.464 -2.012 -0.308
C -0.167 -0.280 -0.642
O 1.335 0.710 -2.238
H -0.705 1.789 -0.389
C -0.770 0.806 1.540
C 0.539 -1.382 0.146
C -0.823 2.102 2.313
H 0.615 -2.334 2.041
F -1.527 3.036 1.661
C 0.497 -0.115 -1.987
C 0.697 -0.994 -4.133
H 0.871 1.371 0.255
H 1.023 0.078 2.470
H 0.240 -1.787 -4.712
F -1.406 1.936 3.508
C 0.007 -1.582 1.544
C -0.003 -0.261 2.317
C -0.158 1.024 0.159
H 1.760 -1.175 -4.001
F 0.395 2.609 2.536
O 0.037 -1.016 -2.860